**Calculated effects of one substituent (gas phase, 298.15 K, ±0.6 kcal/mol)**

Bond dissociation enthalpy

| substituent | molecule | product | bond dissociation enthalpy (kcal/mol) |
| --- | --- | --- | --- |
| acetyl | CC(=O)CNC(=O)NCC1CC1 | CC(=O)[CH]NC(=O)NCC1CC1 + [H] | 79.7 |
| cyclopropyl | O=C(NCC1CC1)NCC1CC1 | O=C(N[CH]C1CC1)NCC1CC1 + [H] | 91.9 |
| methyl | CCNC(=O)NCC1CC1 | C[CH]NC(=O)NCC1CC1 + [H] | 93.6 |
| tert-butyl | CC(C)(C)CNC(=O)NCC1CC1 | CC(C)(C)[CH]NC(=O)NCC1CC1 + [H] | 94.6 |
| chloro | O=C(NCCl)NCC1CC1 | O=C(N[CH]Cl)NCC1CC1 + [H] | 96.0 |
| bromo | O=C(NCBr)NCC1CC1 | O=C(N[CH]Br)NCC1CC1 + [H] | 96.9 |
| acetoxy | CC(=O)OCNC(=O)NCC1CC1 | CC(=O)O[CH]NC(=O)NCC1CC1 + [H] | 98.6 |
| fluoro | O=C(NCF)NCC1CC1 | O=C(N[CH]F)NCC1CC1 + [H] | 98.8 |

Deprotonation enthalpy

| substituent | molecule | product | deprotonation enthalpy (kcal/mol) |
| --- | --- | --- | --- |
| nitro | CC(=O)OC(N)C(=O)NC[N+](=O)[O-] | CC(=O)OC(N)C(=O)N[CH-][N+](=O)[O-] | 343.1 |
| formyl | CC(=O)OC(N)C(=O)NCC=O | CC(=O)OC(N)C(=O)N[CH-]C=O | 348.0 |
| acetyl | CC(=O)CNC(=O)C(N)OC(C)=O | CC(=O)[CH-]NC(=O)C(N)OC(C)=O | 348.5 |
| cyano | CC(=O)OC(N)C(=O)NCC#N | CC(=O)OC(N)C(=O)N[CH-]C#N | 355.3 |
| carboxy | CC(=O)OC(N)C(=O)NCC(=O)O | CC(=O)OC(N)C(=O)N[CH-]C(=O)O | 355.8 |
| methylsulfonyl | CC(=O)OC(N)C(=O)NCS(C)(=O)=O | CC(=O)OC(N)C(=O)N[CH-]S(C)(=O)=O | 357.9 |
| carbamoyl | CC(=O)OC(N)C(=O)NCC(N)=O | CC(=O)OC(N)C(=O)N[CH-]C(N)=O | 358.1 |
| methoxycarbonyl | COC(=O)CNC(=O)C(N)OC(C)=O | COC(=O)[CH-]NC(=O)C(N)OC(C)=O | 359.7 |

Hydration of the carbonyl group with O

| substituent | molecule | product | reaction enthalpy (kcal/mol) |
| --- | --- | --- | --- |
| methylsulfonyl | CS(=O)(=O)c1cccc(C(=O)CS)c1 | CS(=O)(=O)c1cccc(C(O)(O)CS)c1 | -7.4 |
| carboxy | O=C(O)c1cccc(C(=O)CS)c1 | O=C(O)c1cccc(C(O)(O)CS)c1 | -7.4 |
| vinyl | C=Cc1cccc(C(=O)CS)c1 | C=Cc1cccc(C(O)(O)CS)c1 | -7.2 |
| methylthio | CSc1cccc(C(=O)CS)c1 | CSc1cccc(C(O)(O)CS)c1 | -7.2 |
| ethyl | CCc1cccc(C(=O)CS)c1 | CCc1cccc(C(O)(O)CS)c1 | -7.1 |
| acetamido | CC(=O)Nc1cccc(C(=O)CS)c1 | CC(=O)Nc1cccc(C(O)(O)CS)c1 | -7.1 |
| benzyl | O=C(CS)c1cccc(Cc2ccccc2)c1 | OC(O)(CS)c1cccc(Cc2ccccc2)c1 | -6.6 |
| aminomethyl | NCc1cccc(C(=O)CS)c1 | NCc1cccc(C(O)(O)CS)c1 | -6.6 |